Computed reaction enthalpies from bond strengths (gas phase, 298.15 K, bond dissociation enthalpies in kJ/mol, ±3 kJ/mol)

COC(=O)c1cc2ccc(C=O)cc2o1 + CCl (chloromethane) -> COC(=O)c1cc2ccc(C(C)=O)cc2o1 + Cl (hydrogen chloride): ΔH -56.2 kJ/mol
  broken: C-H in COC(=O)c1cc2ccc(C=O)cc2o1 381.1, C-Cl in CCl (chloromethane) 349.7
  formed: C-C in COC(=O)c1cc2ccc(C(C)=O)cc2o1 355.9, H-Cl in Cl (hydrogen chloride) 431.1